Proton affinities, computed (isolated molecules, 298.15 K, ±3 kJ/mol)

**C=Cc1cc(C(=O)OC)nc(N)n1**

ion formed	atom	proton affinity (kJ/mol)
C=Cc1cc(C(=O)OC)[nH+]c(N)n1	N	953.0
C=Cc1cc(C(=O)OC)nc(N)[nH+]1	N	922.9
C=Cc1cc(C(=[OH+])OC)nc(N)n1	O	885.1
C=Cc1cc(C(=O)OC)nc([NH3+])n1	N	859.8

**FC(F)C12CCCCC1c1ncsc1CCC2**

ion formed	atom	proton affinity (kJ/mol)
FC(F)C12CCCCC1c1[nH+]csc1CCC2	N	945.8